# Geometry, calculated (gas phase, Å, at the energy minimum)

54
C19H31N3O
H 1.16 2.87 -3.91
H -1.24 -2.12 3.26
H -3.64 -1.43 3.12
H -1.46 -3.94 0.83
H 4.78 2.77 -3.51
H 0.98 -1.93 2.31
N -2.02 -4.95 4.56
H 3.15 0.15 -1.45
H -1.51 -5.63 4.03
C 0.14 -1.74 1.65
O -3.70 -3.46 4.63
H -4.04 -3.37 0.80
C 1.31 4.97 -3.39
C 1.02 2.89 -1.75
C -2.89 -4.11 2.44
C -3.61 -1.68 2.05
H -2.20 -1.63 0.43
C 2.70 4.94 -4.06
C -2.93 -4.12 3.97
C 1.44 1.43 -1.56
H 2.60 0.93 -3.89
C 1.51 3.47 -3.06
C 1.06 0.99 -0.18
H -0.72 -4.41 2.36
H -3.13 -5.13 2.13
H 0.50 0.38 2.10
H 3.34 5.82 -3.97
H 1.60 1.48 0.65
H 0.88 0.80 -2.25
C 3.40 1.30 -3.25
H 3.38 4.06 -2.22
H 4.25 0.63 -3.41
H 0.37 -2.19 0.68
C -1.48 -3.76 1.91
H 2.63 4.64 -5.11
H 1.32 5.57 -2.48
C 3.02 3.71 -3.19
H -4.91 -3.38 2.34
C -1.18 -2.30 2.17
C -3.95 -3.16 1.87
C -1.61 -0.02 1.71
H -4.36 -1.07 1.55
H -0.07 2.95 -1.68
H 1.42 3.50 -0.93
H 0.45 5.24 -4.00
H 3.54 1.83 -1.14
N 3.81 2.62 -3.72
H -2.04 0.75 1.06
C 2.94 1.18 -1.78
C -2.22 -1.40 1.51
C -0.11 -0.23 1.43
N 0.18 0.11 0.04
H -2.12 -5.10 5.55
H -1.76 0.29 2.75

Structure: NC(=O)[C@H]1CC[C@H]2C[C@H](/N=C/[C@@H]3CCN[C@H]4CC[C@@H]4C3)C[C@@H]2C1

54
C19H31N3O
H -1.02 3.84 -0.51
H -2.95 4.74 -1.80
H -0.45 -2.25 2.06
H 1.95 0.26 4.77
C 3.62 -0.01 3.57
H 2.04 -2.47 -1.34
C -2.62 2.60 -2.40
H 0.94 0.01 1.34
H -2.28 -1.16 -3.55
C -2.59 -0.50 -1.51
C -1.57 -1.52 -1.09
N -3.73 1.90 -3.00
H -0.01 -3.28 -0.50
H -1.35 0.25 -3.10
H -0.80 1.62 -1.47
H -3.00 0.92 -4.69
H -4.42 1.70 -2.29
C 0.31 -2.36 0.01
C -1.81 1.92 -1.23
H -3.60 1.07 -0.40
H 0.86 -0.28 3.06
C -3.38 0.67 -3.69
C 3.66 0.17 1.06
H 2.14 -2.34 2.86
N -0.65 -1.29 -0.26
H 4.43 -1.40 -0.20
C 2.64 -2.15 0.75
H -4.30 0.10 -3.84
C -2.57 0.76 -0.62
C -3.02 3.73 -1.43
C 1.72 -1.90 1.95
H 0.53 -3.68 1.71
H 2.93 -3.21 0.76
H -4.02 3.56 -1.04
C -1.93 3.25 -0.44
H 4.59 -1.69 1.52
H 2.59 1.42 2.43
C 1.50 -0.41 2.18
C -2.33 -0.21 -3.00
C 2.82 0.36 2.32
H 4.61 0.69 1.16
C 0.44 -2.61 1.53
H -1.65 -2.50 -1.59
H 3.12 0.63 0.23
H -1.95 2.94 -3.19
N 2.90 -0.07 4.73
O 4.81 -0.23 3.55
C 3.92 -1.31 0.76
H 3.42 -0.16 5.58
H 1.68 -0.87 -0.72
H -3.57 -0.98 -1.44
C 1.72 -1.92 -0.45
H -2.21 3.16 0.60
H -2.12 0.50 0.34

Structure: NC(=O)[C@H]1CC[C@@H]2C[C@H](/N=C/[C@@H]3CCN[C@H]4CC[C@H]4C3)C[C@@H]2C1